## Reaction energies (computed, gas phase, 298.15 K, machine-learned potential, ±0.9 kcal/mol)

reaction	ΔH (kcal/mol)	ΔG (kcal/mol)
C=CC(N=C=O)c1ccc(C#N)cc1 + water, O ⇌ N#Cc1ccc(C(CCO)N=C=O)cc1	-10.9	0.3
C=CC(N=C=O)c1ccc(C#N)cc1 + hydrogen, [H][H] ⇌ CCC(N=C=O)c1ccc(C#N)cc1	-31.9	-23.3
C=CC(N=C=O)c1ccc(C#N)cc1 + water, O ⇌ C=CC(N=C=O)c1ccc(C(N)=O)cc1	-17.8	-6.4
C=CC(N=C=O)c1ccc(C#N)cc1 + methane, C ⇌ ethylene, C=C + CC(N=C=O)c1ccc(C#N)cc1	3.9	2.9
C=CC(N=C=O)c1ccc(C#N)cc1 + hydrogen chloride, Cl ⇌ N#Cc1ccc(C(CCCl)N=C=O)cc1	-16.6	-5.6
C=CC(N=C=O)c1ccc(C#N)cc1 + nitric acid, O[N+](=O)[O-] ⇌ C=CC(N=C=O)c1ccc(C#N)cc1[N+](=O)[O-] + water, O	-25.3	-23.5
C=CC(N=C=O)c1ccc(C#N)cc1 + hydrogen bromide, Br ⇌ CC(Br)C(N=C=O)c1ccc(C#N)cc1	-20.4	-9.3
C=CC(N=C=O)c1ccc(C#N)cc1 + nitric acid, O[N+](=O)[O-] ⇌ C=CC(N=C=O)c1ccc(C#N)c([N+](=O)[O-])c1 + water, O	-23.7	-22.2
O=S(=O)(Nc1cnccn1)c1ccccc1C(F)F + chlorine, ClCl ⇌ O=S(=O)(Nc1cnccn1)c1cccc(Cl)c1C(F)F + hydrogen chloride, Cl	-21.4	-20.8
O=S(=O)(Nc1cnccn1)c1ccccc1C(F)F + chlorine, ClCl ⇌ O=S(=O)(Nc1cnccn1)c1ccccc1C(F)(F)Cl + hydrogen chloride, Cl	-24.2	-23.2
O=S(=O)(Nc1cnccn1)c1ccccc1C(F)F + methane, C ⇌ Cc1ccccc1S(=O)(=O)Nc1cnccn1 + FCF	4.4	2.1
O=S(=O)(Nc1cnccn1)c1ccccc1C(F)F + nitric acid, O[N+](=O)[O-] ⇌ O=[N+]([O-])c1cccc(S(=O)(=O)Nc2cnccn2)c1C(F)F + water, O	-18.1	-16.4
O=S(=O)(Nc1cnccn1)c1ccccc1C(F)F + nitric acid, O[N+](=O)[O-] ⇌ O=[N+]([O-])c1nccnc1NS(=O)(=O)c1ccccc1C(F)F + water, O	-24.3	-22.6
O=S(=O)(Nc1cnccn1)c1ccccc1C(F)F + chlorine, ClCl ⇌ O=S(=O)(Nc1cnccn1)c1ccc(Cl)cc1C(F)F + hydrogen chloride, Cl	-28.3	-27.6
CC(C)(C)COc1cccc(CO)c1 + methane, C ⇌ methanol, CO + Cc1cccc(OCC(C)(C)C)c1	4.9	2.5
CC(C)(C)COc1cccc(CO)c1 + chlorine, ClCl ⇌ CC(C)(C)COc1cccc(C(O)Cl)c1 + hydrogen chloride, Cl	-33.0	-32.0
CC(C)(C)COc1cccc(CO)c1 + chlorine, ClCl ⇌ CC(C)(C)COc1cc(CO)ccc1Cl + hydrogen chloride, Cl	-28.2	-27.6
CC(C)(C)COc1cccc(CO)c1 + chlorine, ClCl ⇌ CC(C)(C)C(Cl)Oc1cccc(CO)c1 + hydrogen chloride, Cl	-31.7	-30.8
CC(C)(C)COc1cccc(CO)c1 + chlorine, ClCl ⇌ CC(C)(C)COc1cc(Cl)cc(CO)c1 + hydrogen chloride, Cl	-29.4	-28.8
CC(C)(C)COc1cccc(CO)c1 ⇌ CC(C)(C)COc1cccc(C=O)c1 + hydrogen, [H][H]	13.3	5.0
CC(C)(C)COc1cccc(CO)c1 + nitric acid, O[N+](=O)[O-] ⇌ CC(C)(C)COc1cc(CO)cc([N+](=O)[O-])c1 + water, O	-30.6	-29.0
CC(C)(C)COc1cccc(CO)c1 + nitric acid, O[N+](=O)[O-] ⇌ CC(C)(C)COc1cc(CO)ccc1[N+](=O)[O-] + water, O	-26.0	-24.5
C#CCCN(C=O)Cc1ccc(N)cc1 + chlorine, ClCl ⇌ C#CC(Cl)CN(C=O)Cc1ccc(N)cc1 + hydrogen chloride, Cl	-26.9	-26.0
C#CCCN(C=O)Cc1ccc(N)cc1 + nitric acid, O[N+](=O)[O-] ⇌ C#CCCN(C=O)Cc1ccc(N)cc1[N+](=O)[O-] + water, O	-28.2	-26.2
C#CCCN(C=O)Cc1ccc(N)cc1 + nitric acid, O[N+](=O)[O-] ⇌ C#CCCN(C=O)Cc1ccc(N)c([N+](=O)[O-])c1 + water, O	-31.9	-29.6
C#CCCN(C=O)Cc1ccc(N)cc1 + hydrogen peroxide, OO ⇌ C#CCCN(Cc1ccc(N)cc1)C(=O)O + water, O	-81.8	-80.4
C#CCCN(C=O)Cc1ccc(N)cc1 + hydrogen, [H][H] ⇌ C=CCCN(C=O)Cc1ccc(N)cc1	-39.9	-31.0
C#CCCN(C=O)Cc1ccc(N)cc1 + chlorine, ClCl ⇌ C#CCCN(C=O)Cc1ccc(N)cc1Cl + hydrogen chloride, Cl	-29.8	-28.7
C#CCCN(C=O)Cc1ccc(N)cc1 + methane, C ⇌ ethylacetylene, C#CCC + CN(C=O)Cc1ccc(N)cc1	4.6	1.8
C#CCCN(C=O)Cc1ccc(N)cc1 + chlorine, ClCl ⇌ C#CCCN(C=O)C(Cl)c1ccc(N)cc1 + hydrogen chloride, Cl	-29.6	-29.0